**Electron affinities of radicals, calculated (gas phase, 298.15 K, ±2 kJ/mol)**

radical: anion; electron affinity (kJ/mol)
CN(C)[CH]C(=O)OCN: CN(C)[CH-]C(=O)OCN; 110